Computed proton affinities (gas phase, 298.15 K, machine-learned potential, ±0.5 kcal/mol)

C=CCC(N)COC

{"ion_formed": "C=CCC([NH3+])COC", "atom": "N", "proton_affinity_kcal_per_mol": 228.0}

CC#CCN=C(CC(F)F)OC

{"ion_formed": "CC#CC[NH+]=C(CC(F)F)OC", "atom": "N", "proton_affinity_kcal_per_mol": 224.6}
{"ion_formed": "CC#CCN=C(CC(F)F)[OH+]C", "atom": "O", "proton_affinity_kcal_per_mol": 189.9}

Sc1ncsn1

{"ion_formed": "Sc1nsc[nH+]1", "atom": "N", "proton_affinity_kcal_per_mol": 205.0}
{"ion_formed": "Sc1ncs[nH+]1", "atom": "N", "proton_affinity_kcal_per_mol": 202.1}
{"ion_formed": "[SH2+]c1ncsn1", "atom": "S", "proton_affinity_kcal_per_mol": 176.7}

CCC(=O)N(C)CF

{"ion_formed": "CCC(=[OH+])N(C)CF", "atom": "O", "proton_affinity_kcal_per_mol": 210.3}

CC1CCCC(Cc2ccccc2)O1

{"ion_formed": "CC1CCCC(Cc2ccccc2)[OH+]1", "atom": "O", "proton_affinity_kcal_per_mol": 211.0}

C=CC(COC(N)(N)C1CC1)Sc1ccnnc1CCC(N)=O

{"ion_formed": "C=CC(COC(N)([NH3+])C1CC1)Sc1ccnnc1CCC(N)=O", "atom": "N", "proton_affinity_kcal_per_mol": 240.9}
{"ion_formed": "C=CC(COC(N)(N)C1CC1)Sc1ccn[nH+]c1CCC(N)=O", "atom": "N", "proton_affinity_kcal_per_mol": 239.1}
{"ion_formed": "C=CC(COC(N)(N)C1CC1)Sc1cc[nH+]nc1CCC(N)=O", "atom": "N", "proton_affinity_kcal_per_mol": 232.0}
{"ion_formed": "C=CC(COC(N)(N)C1CC1)[SH+]c1ccnnc1CCC(N)=O", "atom": "S", "proton_affinity_kcal_per_mol": 203.3}

CC(CC=O)C(F)F

{"ion_formed": "CC(CC=[OH+])C(F)F", "atom": "O", "proton_affinity_kcal_per_mol": 189.1}

CC(C)(C)CC(N)CO

{"ion_formed": "CC(C)(C)CC([NH3+])CO", "atom": "N", "proton_affinity_kcal_per_mol": 227.2}